**Reaction enthalpies from bond strengths (computed, gas phase, 298.15 K, bond dissociation enthalpies in kJ/mol, ±2 kJ/mol)**

CC(C)(C)CC(=S)OCC1CCC1 + hydrogen chloride, Cl -> CC(C)(C)CC(=S)OC(Cl)C1CCC1 + hydrogen, [H][H]; broken C-H in CC(C)(C)CC(=S)OCC1CCC1 402.2, Cl-H in hydrogen chloride, Cl 431.1; formed C-Cl in CC(C)(C)CC(=S)OC(Cl)C1CCC1 342.2, H-H in hydrogen, [H][H] 435.4; ΔH 833.3 - 777.6 = 55.7 kJ/mol